Geometry (computed, gas phase, Å, at the energy minimum):

18
C6H11N
C 0.8161 -1.5732 -1.7324
H 1.5671 0.6978 -0.4747
C -0.0690 -0.5395 -1.1123
H -0.2705 0.5873 2.4953
H -0.2615 -3.2894 -1.1606
H 1.6992 -1.2064 -2.2466
H -0.4273 0.1486 -1.8833
H -1.2760 2.5011 3.3567
H 0.9853 -0.4035 0.7596
N -1.4767 2.2889 2.3938
C 0.6604 0.2721 -0.0345
H -0.5247 2.1445 -0.1245
C -0.1906 1.3572 0.5458
H 1.2895 -3.5912 -2.1193
H -1.5911 3.1349 1.8587
C 0.6060 -2.8870 -1.6678
H -0.9478 -1.0156 -0.6745
C -0.5885 1.3734 1.8206
SMILES: C=CCC/C=C/N

18
C6H11N
H -0.5640 1.7544 1.9135
C 0.5290 2.0316 0.1763
C -0.5931 -1.8868 -1.6270
H -0.6989 -1.7068 -2.6874
H -1.1998 0.0347 -1.0709
H 0.2940 3.0870 0.1478
H 1.3163 -0.4352 0.8838
H 0.4549 -0.4150 2.4049
C 0.0619 1.2726 1.1754
C 0.3549 -0.1893 1.3421
H -0.2626 -2.8711 -1.3208
C -0.8697 -0.9407 -0.7294
H 1.3523 2.1709 -1.6686
H -0.4841 -2.1497 0.9759
C -0.7262 -1.1095 0.7499
H -1.6789 -0.8813 1.2346
H 1.3258 0.6273 -1.0625
N 1.3883 1.6071 -0.8375
SMILES: C=CCC/C=C\N

27
C12H14O
H -1.8701 3.2644 0.1552
H 2.0770 -1.8317 -2.3507
C -1.1776 1.0240 1.4807
C -0.7350 2.4175 1.7903
H 1.1822 3.2236 -0.2383
H -0.7284 4.3772 0.8977
H -1.1643 2.2750 -1.9590
H 0.8089 -0.3715 -0.8108
H 0.7342 0.0959 1.5390
C -0.8630 3.3444 0.5691
H 1.9004 -4.2931 -2.1686
C 1.3562 -3.6572 -1.4857
C 0.1446 3.0239 -0.4889
H -0.7880 -3.8180 1.1500
C 1.4578 -2.2763 -1.5842
H 0.6299 2.2769 -2.4007
H -2.2287 0.8476 1.2842
O -0.7804 -1.2760 1.1536
C -0.3363 0.0014 1.3905
C -0.1550 -3.4042 0.3787
H 0.4529 -5.2900 -0.4205
C -0.0406 -2.0212 0.2720
H 0.3023 2.4106 2.1323
C 0.7569 -1.4467 -0.7119
H -1.3349 2.8236 2.6067
C 0.5419 -4.2161 -0.5031
C -0.1428 2.4961 -1.6776
SMILES: C=CCC/C=C/Oc1ccccc1

27
C12H14O
H 2.1241 -3.8509 -1.8599
C 1.4172 -0.9938 0.6470
H -3.6957 1.4397 0.0729
C -0.4401 2.2620 -0.6803
C 1.9298 -3.0536 -1.1567
H -2.5403 0.5525 -0.9104
O -0.9111 -1.1134 -0.0139
C 0.3839 -1.5566 -0.0936
H 3.5161 -1.0447 1.0579
H 0.4724 3.3111 0.9017
H 3.9811 -2.8797 -0.5367
H 1.6186 2.4793 -0.2879
C 2.9741 -2.5093 -0.4128
C -2.1293 0.5149 1.1761
H -2.3646 3.0358 -1.1484
C 0.6341 -2.5836 -0.9988
H 1.2183 -0.1692 1.3157
C -1.8703 2.5165 -0.3238
C 2.7112 -1.4826 0.4844
H -0.2678 1.6474 -1.5586
H -0.9035 -0.9840 2.0608
C 0.6060 2.7064 0.0137
H -2.4253 0.8884 2.1477
C -1.2918 -0.5177 1.1640
H -1.9211 3.1705 0.5493
C -2.6358 1.2112 -0.0474
H -0.1901 -2.9964 -1.5622
SMILES: C=CCC/C=C\Oc1ccccc1

28
C12H13NO2
H 3.7820 -0.0878 -2.7897
C -2.6614 -0.1549 2.6900
O -4.9222 -0.5909 2.7579
N -3.9196 -0.3495 3.4152
H 1.8781 0.3960 1.2709
C -0.3188 0.2695 2.7103
H 3.2874 0.7604 -0.5752
H 1.8527 0.8722 -4.1238
H -1.5434 0.1438 4.4852
C 0.9310 -0.9944 -3.9614
H 0.2677 -0.8339 -4.7989
C 2.5004 0.8228 -1.3276
C 1.8106 -0.0684 -3.5828
C -0.2805 0.2084 1.3134
C -2.6641 -0.2353 1.3039
C 1.0015 0.4129 0.6308
C -1.5043 0.0936 3.4089
C 1.1681 0.6375 -0.6775
H 0.8604 -1.9424 -3.4439
H 0.5952 0.4627 3.2553
H -1.4657 -0.1349 -0.4532
C -1.4719 -0.0545 0.6241
H 2.5548 1.8223 -1.7693
C 2.7573 -0.2135 -2.4329
O -3.8920 -0.2588 4.6342
H 2.6777 -1.2188 -2.0156
H -3.5859 -0.4438 0.7846
H 0.3051 0.6799 -1.3328
SMILES: C=CCC/C=C/c1ccc([N+](=O)[O-])cc1

28
C12H13NO2
H -1.1507 0.7828 -2.1995
C 0.4217 -2.3345 2.2041
H 2.0450 1.6340 -2.2730
C 0.0190 -0.9751 0.2860
C 1.9630 0.0354 -0.9618
N -0.0947 -3.1588 3.3015
H 3.3348 -1.2678 0.9048
H -3.4674 1.0289 -1.5646
H 2.4571 -2.6585 2.7703
C -0.4758 -1.7512 1.3241
C -3.2836 2.0855 -1.4172
C -2.0781 2.6115 -1.6268
H 2.8975 -0.3365 -1.3661
H -4.1175 2.6951 -1.1016
O -1.3076 -3.2764 3.4003
H -0.5130 2.1978 -3.0138
H -0.0842 1.5798 -0.0552
C 1.3951 -0.7730 0.1288
H 0.5260 2.9844 -0.9076
H -1.9305 3.6752 -1.4697
C -0.8762 1.8290 -2.0505
H -1.5334 -1.9178 1.4524
C 1.4823 1.1816 -1.4632
H -0.6719 -0.5454 -0.4237
C 2.2683 -1.4005 1.0260
C 1.7927 -2.1774 2.0705
O 0.7187 -3.6782 4.0518
C 0.2632 1.9302 -1.0264
SMILES: C=CCC/C=C\c1ccc([N+](=O)[O-])cc1